## Computed bond strengths of N#Cc1ccc(C(N)=O)nc1 (isolated molecules, 298.15 K, ±0.02 eV)

bond  radicals formed                               bond dissociation enthalpy (eV)
C-C   [C]#N + NC(=O)c1cc[c]cn1                      5.745
N-H   N#Cc1ccc(C([NH])=O)nc1 + [H] (hydrogen atom)  5.081
C-H   N#Cc1c[c]c(C(N)=O)nc1 + [H] (hydrogen atom)   5.046
C-H   N#Cc1[c]cc(C(N)=O)nc1 + [H] (hydrogen atom)   4.952
C-H   N#Cc1[c]nc(C(N)=O)cc1 + [H] (hydrogen atom)   4.752
C-N   N#Cc1ccc([C]=O)nc1 + [NH2] (amino radical)    4.595
C-C   N#Cc1cc[c]nc1 + N[C]=O                        4.335